Tautomers, computed (gas phase, 298.15 K, from a machine-learned potential, ±0.016 eV):

tautomer A: tautomer B; ΔH (A to B) (eV); ΔG (A to B) (eV)
C=NC(=O)CC(=C)C: C=NC(O)=CC(=C)C; 0.387; 0.428
C=NC(=O)CC(=O)O: C=NC(O)=CC(=O)O; 0.021; 0.081
C=NC(=O)CC(=O)O: C=NC(=O)C=C(O)O; 0.271; 0.325
C=NC(=O)CC(F)F: C=NC(O)=CC(F)F; 0.545; 0.577
C=NC(=O)CC1CCC1: C=NC(O)=CC1CCC1; 0.568; 0.594
C=NC(=O)CC1CO1: C=NC(O)=CC1CO1; 0.346; 0.373
C=NC(=O)CC=O: C=NC(O)=CC=O; -0.043; 0.015
C=NC(=O)CCC: C=NC(O)=CCC; 0.579; 0.590
C=NC(=O)CCC#N: C=NC(O)=CCC#N; 0.563; 0.593
C=NC(=O)CCCl: C=NC(O)=CCCl; 0.556; 0.567
C=NC(=O)CCOC: C=NC(O)=CCOC; 0.442; 0.492
C=NC(=O)CCl: C=NC(O)=CCl; 0.358; 0.410
C=NC(=O)CF: C=NC(O)=CF; 0.420; 0.470